Bond dissociation enthalpies, calculated (gas phase, 298.15 K, ±2 kJ/mol)

CCC1CCC(=O)C(CN)C1

bond: radicals formed, bond dissociation enthalpy (kJ/mol)
C-C: CCC1C[CH]C(=O)CC1 + [CH2]N, 312.9
C-N: [CH2]C1CC(CC)CCC1=O + [NH2], 363.6
C-C: [CH2]C + NCC1C[CH]CCC1=O, 366.9
C-H: CCC1CCC(=O)[C](CN)C1 + [H], 373.2
C-C: [CH3] + [CH2]C1CCC(=O)C(CN)C1, 374.7
C-H: CCC1CCC(=O)C([CH]N)C1 + [H], 384.7
C-H: CCC1C[CH]C(=O)C(CN)C1 + [H], 386.4
C-H: CC[C]1CCC(=O)C(CN)C1 + [H], 409.3
C-H: CCC1[CH]C(CN)C(=O)CC1 + [H], 412.5
C-H: CCC1[CH]CC(=O)C(CN)C1 + [H], 412.9
C-H: C[CH]C1CCC(=O)C(CN)C1 + [H], 413.0
N-H: CCC1CCC(=O)C(C[NH])C1 + [H], 421.9
C-H: [CH2]CC1CCC(=O)C(CN)C1 + [H], 424.2

C#CCC(O)=CC#CC

C-H: C#C[CH]C(O)=CC#CC + [H], 327.4
O-H: C#CCC([O])=CC#CC + [H], 337.8
C-H: C#CCC(O)=CC#C[CH2] + [H], 365.2
C-C: C#C[CH2] + CC#CC=[C]O, 399.4
C-H: C#CCC(O)=[C]C#CC + [H], 448.8
C-C: [C]#C + [CH2]C(O)=CC#CC, 454.6
C-C: [C]#CC=C(O)CC#C + [CH3], 482.6
C-O: C#CC[C]=CC#CC + [OH], 483.8
C-H: [C]#CCC(O)=CC#CC + [H], 559.0
C-C: [CH]=C(O)CC#C + [C]#CC, 601.3